# Effects of one substituent, computed (gas phase, 298.15 K, ±0.02 eV)

## Bond dissociation enthalpy

substituent	molecule	product	bond dissociation enthalpy (eV)
carbamoyl	COC(=O)c1ccc(C(N)=O)cc1	COC(=O)c1c[c]c(C(N)=O)cc1 + [H]	4.821
dimethylphosphino	COC(=O)c1ccc(P(C)C)cc1	COC(=O)c1c[c]c(P(C)C)cc1 + [H]	4.843
vinyl	C=Cc1ccc(C(=O)OC)cc1	C=Cc1[c]cc(C(=O)OC)cc1 + [H]	4.872
methoxy	COC(=O)c1ccc(OC)cc1	COC(=O)c1c[c]c(OC)cc1 + [H]	4.892
H	methoxycarbonylbenzene, COC(=O)c1ccccc1	COC(=O)c1c[c]ccc1 + [H]	4.897
2-oxopropyl	COC(=O)c1ccc(CC(C)=O)cc1	COC(=O)c1c[c]c(CC(C)=O)cc1 + [H]	4.926
formyl	COC(=O)c1ccc(C=O)cc1	COC(=O)c1c[c]c(C=O)cc1 + [H]	4.928
phenoxy	COC(=O)c1ccc(Oc2ccccc2)cc1	COC(=O)c1c[c]c(Oc2ccccc2)cc1 + [H]	4.932
cyano	COC(=O)c1ccc(C#N)cc1	COC(=O)c1c[c]c(C#N)cc1 + [H]	4.976
fluoro	COC(=O)c1ccc(F)cc1	COC(=O)c1c[c]c(F)cc1 + [H]	5.008

substituent	molecule	product	bond dissociation enthalpy (eV)
carbamoyl	NC(=O)CNC(=O)OCc1ccccc1	[NH]CC(N)=O + O=[C]OCc1ccccc1	4.368
carboxy	O=C(O)CNC(=O)OCc1ccccc1	[NH]CC(=O)O + O=[C]OCc1ccccc1	4.371
bromo	O=C(NCBr)OCc1ccccc1	O=[C]OCc1ccccc1 + [NH]CBr	4.374
ethynyl	C#CCNC(=O)OCc1ccccc1	C#CC[NH] + O=[C]OCc1ccccc1	4.383
fluoro	O=C(NCF)OCc1ccccc1	O=[C]OCc1ccccc1 + [NH]CF	4.391
H	CNC(=O)OCc1ccccc1	C[NH] + O=[C]OCc1ccccc1	4.393
nitro	O=C(NC[N+](=O)[O-])OCc1ccccc1	O=[C]OCc1ccccc1 + [NH]C[N+](=O)[O-]	4.395
cyano	N#CCNC(=O)OCc1ccccc1	N#CC[NH] + O=[C]OCc1ccccc1	4.396
chloro	O=C(NCCl)OCc1ccccc1	O=[C]OCc1ccccc1 + [NH]CCl	4.401
methoxycarbonyl	COC(=O)CNC(=O)OCc1ccccc1	COC(=O)C[NH] + O=[C]OCc1ccccc1	4.402
hydroxymethyl	O=C(NCCO)OCc1ccccc1	O=[C]OCc1ccccc1 + [NH]CCO	4.404
mercapto	O=C(NCS)OCc1ccccc1	O=[C]OCc1ccccc1 + [NH]CS	4.407
methyl	CCNC(=O)OCc1ccccc1	CC[NH] + O=[C]OCc1ccccc1	4.408
ethyl	CCCNC(=O)OCc1ccccc1	CCC[NH] + O=[C]OCc1ccccc1	4.410
cyclopropyl	O=C(NCC1CC1)OCc1ccccc1	O=[C]OCc1ccccc1 + [NH]CC1CC1	4.417
isopropyl	CC(C)CNC(=O)OCc1ccccc1	CC(C)C[NH] + O=[C]OCc1ccccc1	4.418
aminomethyl	NCCNC(=O)OCc1ccccc1	[NH]CCN + O=[C]OCc1ccccc1	4.419
formyl	O=CCNC(=O)OCc1ccccc1	[NH]CC=O + O=[C]OCc1ccccc1	4.425
tert-butyl	CC(C)(C)CNC(=O)OCc1ccccc1	CC(C)(C)C[NH] + O=[C]OCc1ccccc1	4.427
amino	NCNC(=O)OCc1ccccc1	[NH]CN + O=[C]OCc1ccccc1	4.428
vinyl	C=CCNC(=O)OCc1ccccc1	C=CC[NH] + O=[C]OCc1ccccc1	4.430
acetyl	CC(=O)CNC(=O)OCc1ccccc1	CC(=O)C[NH] + O=[C]OCc1ccccc1	4.430
trifluoromethyl	O=C(NCC(F)(F)F)OCc1ccccc1	O=[C]OCc1ccccc1 + [NH]CC(F)(F)F	4.435
phenyl	O=C(NCc1ccccc1)OCc1ccccc1	O=[C]OCc1ccccc1 + [NH]Cc1ccccc1	4.441
methylthio	CSCNC(=O)OCc1ccccc1	CSC[NH] + O=[C]OCc1ccccc1	4.447
dimethylamino	CN(C)CNC(=O)OCc1ccccc1	CN(C)C[NH] + O=[C]OCc1ccccc1	4.455
hydroxy	O=C(NCO)OCc1ccccc1	O=[C]OCc1ccccc1 + [NH]CO	4.457
methoxy	COCNC(=O)OCc1ccccc1	COC[NH] + O=[C]OCc1ccccc1	4.464
methylsulfonyl	CS(=O)(=O)CNC(=O)OCc1ccccc1	CS(=O)(=O)C[NH] + O=[C]OCc1ccccc1	4.506
acetamido	CC(=O)NCNC(=O)OCc1ccccc1	CC(=O)NC[NH] + O=[C]OCc1ccccc1	4.509
acetoxy	CC(=O)OCNC(=O)OCc1ccccc1	CC(=O)OC[NH] + O=[C]OCc1ccccc1	4.513

## Deprotonation enthalpy

substituent	molecule	product	deprotonation enthalpy (eV)
nitro	NCc1ccc([N+](=O)[O-])[nH]1	NCc1ccc([N+](=O)[O-])[n-]1	14.524
methylsulfonyl	CS(=O)(=O)c1ccc(CN)[nH]1	CS(=O)(=O)c1ccc(CN)[n-]1	14.588
cyano	N#Cc1ccc(CN)[nH]1	N#Cc1ccc(CN)[n-]1	14.626
carboxy	NCc1ccc(C(=O)O)[nH]1	NCc1ccc(C(=O)O)[n-]1	14.633
trifluoromethyl	NCc1ccc(C(F)(F)F)[nH]1	NCc1ccc(C(F)(F)F)[n-]1	14.789
carbamoyl	NCc1ccc(C(N)=O)[nH]1	NCc1ccc(C(N)=O)[n-]1	14.851
acetoxy	CC(=O)Oc1ccc(CN)[nH]1	CC(=O)Oc1ccc(CN)[n-]1	14.854
formyl	NCc1ccc(C=O)[nH]1	NCc1ccc(C=O)[n-]1	14.861
bromo	NCc1ccc(Br)[nH]1	NCc1ccc(Br)[n-]1	14.906
acetamido	CC(=O)Nc1ccc(CN)[nH]1	CC(=O)Nc1ccc(CN)[n-]1	14.938
acetyl	CC(=O)c1ccc(CN)[nH]1	CC(=O)c1ccc(CN)[n-]1	14.940
chloro	NCc1ccc(Cl)[nH]1	NCc1ccc(Cl)[n-]1	14.944
fluoro	NCc1ccc(F)[nH]1	NCc1ccc(F)[n-]1	14.972
phenyl	NCc1ccc(-c2ccccc2)[nH]1	NCc1ccc(-c2ccccc2)[n-]1	15.021
methoxycarbonyl	COC(=O)c1ccc(CN)[nH]1	COC(=O)c1ccc(CN)[n-]1	15.042
ethynyl	C#Cc1ccc(CN)[nH]1	C#Cc1ccc(CN)[n-]1	15.074
hydroxymethyl	NCc1ccc(CO)[nH]1	NCc1ccc(CO)[n-]1	15.098
mercapto	NCc1ccc(S)[nH]1	NCc1ccc(S)[n-]1	15.105
hydroxy	NCc1ccc(O)[nH]1	NCc1ccc(O)[n-]1	15.134
vinyl	C=Cc1ccc(CN)[nH]1	C=Cc1ccc(CN)[n-]1	15.202
methylthio	CSc1ccc(CN)[nH]1	CSc1ccc(CN)[n-]1	15.233
benzyl	NCc1ccc(Cc2ccccc2)[nH]1	NCc1ccc(Cc2ccccc2)[n-]1	15.239
methoxy	COc1ccc(CN)[nH]1	COc1ccc(CN)[n-]1	15.240
aminomethyl	NCc1ccc(CN)[nH]1	NCc1ccc(CN)[n-]1	15.261
dimethylamino	CN(C)c1ccc(CN)[nH]1	CN(C)c1ccc(CN)[n-]1	15.269
tert-butyl	CC(C)(C)c1ccc(CN)[nH]1	CC(C)(C)c1ccc(CN)[n-]1	15.301
isopropyl	CC(C)c1ccc(CN)[nH]1	CC(C)c1ccc(CN)[n-]1	15.333
amino	NCc1ccc(N)[nH]1	NCc1ccc(N)[n-]1	15.351
cyclopropyl	NCc1ccc(C2CC2)[nH]1	NCc1ccc(C2CC2)[n-]1	15.368
ethyl	CCc1ccc(CN)[nH]1	CCc1ccc(CN)[n-]1	15.376
H	NCc1ccc[nH]1	NCc1ccc[n-]1	15.424
methyl	Cc1ccc(CN)[nH]1	Cc1ccc(CN)[n-]1	15.430